# Vibrations of CC(C)(C)NC(=O)N(C(=O)c1cccc(Cl)c1)c1ccncn1, C16H17ClN4O2, computed (gas phase, harmonic)

Vibrational wavenumbers, cm⁻¹: 20, 27, 37, 43, 60, 69, 85, 116, 132, 133, 181, 198, 211, 220, 239, 258, 270, 285, 327, 328, 346, 352, 384, 397, 417, 418, 429, 448, 458, 468, 487, 558, 574, 649, 663, 673, 693, 702, 747, 757, 774, 785, 802, 816, 842, 859, 906, 931, 941, 943, 950, 956, 970, 977, 999, 1008, 1016, 1017, 1061, 1068, 1077, 1095, 1102, 1120, 1169, 1184, 1189, 1226, 1239, 1266, 1272, 1288, 1298, 1318, 1330, 1336, 1356, 1401, 1403, 1420, 1429, 1449, 1480, 1496, 1499, 1503, 1504, 1513, 1514, 1531, 1580, 1610, 1621, 1622, 1644, 1719, 1778, 3034, 3039, 3043, 3110, 3114, 3116, 3129, 3143, 3148, 3187, 3196, 3197, 3207, 3213, 3219, 3244, 3510
Zero-point energy: 825 kJ/mol
Entropy at 298.15 K (vibrations below 60 cm^-1 counted as 60): 635.4 J/(mol K)
Rotational constants (GHz): 0.389, 0.151, 0.130